Reaction enthalpies from bond strengths, computed (isolated molecules, 298.15 K, bond dissociation enthalpies in kJ/mol, ±1.9 kJ/mol)

Cc1ccc(Cl)[nH]1 + hydrogen fluoride, F → Fc1ccc(Cl)[nH]1 + methane, C: ΔH 61 kJ/mol
  broken: C-C in Cc1ccc(Cl)[nH]1 467, F-H in hydrogen fluoride, F 570
  formed: C-F in Fc1ccc(Cl)[nH]1 538, C-H in methane, C 438